Calculated acidities (isolated molecules, 298.15 K, machine-learned potential, ±2 kJ/mol):

**C=C(C)C(Cl)CCCN**

ion formed: atom | deprotonation enthalpy (kJ/mol)
- C=C(C)C(Cl)CCC[NH-]: N | 1619

**CC(=O)OC1CCCCC1C**

- [CH2-]C(=O)OC1CCCCC1C: C | 1553

**Cc1cc(S(C)(=O)=O)on1**

- [CH2-]S(=O)(=O)c1cc(C)no1: C | 1483